**Effects of one substituent, calculated (isolated molecules, 298.15 K, from a machine-learned potential, ±1.9 kJ/mol)**

Bond dissociation enthalpy:

| substituent | molecule | product | bond dissociation enthalpy (kJ/mol) |
| --- | --- | --- | --- |
| H | CN(C=O)CC(C)(C)C | C[N]C=O + [CH2]C(C)(C)C | 391.9 |
| vinyl | C=CCN(C=O)CC(C)(C)C | C=CC[N]C=O + [CH2]C(C)(C)C | 396.8 |
| methoxycarbonyl | COC(=O)CN(C=O)CC(C)(C)C | COC(=O)C[N]C=O + [CH2]C(C)(C)C | 399.0 |
| carboxymethyl | CC(C)(C)CN(C=O)CCC(=O)O | [CH2]C(C)(C)C + O=C[N]CCC(=O)O | 400.9 |
| chloromethyl | CC(C)(C)CN(C=O)CCCl | [CH2]C(C)(C)C + O=C[N]CCCl | 402.2 |
| cyanomethyl | CC(C)(C)CN(C=O)CCC#N | [CH2]C(C)(C)C + N#CCC[N]C=O | 405.9 |

| substituent | molecule | product | bond dissociation enthalpy (kJ/mol) |
| --- | --- | --- | --- |
| fluoromethyl | NCC(CCF)[N+](=O)[O-] | N[CH]C(CCF)[N+](=O)[O-] + [H] | 376.4 |
| cyclopropyl | NCC(CC1CC1)[N+](=O)[O-] | N[CH]C(CC1CC1)[N+](=O)[O-] + [H] | 376.9 |
| H | CC(CN)[N+](=O)[O-] | CC([CH]N)[N+](=O)[O-] + [H] | 377.0 |
| chloromethyl | NCC(CCCl)[N+](=O)[O-] | N[CH]C(CCCl)[N+](=O)[O-] + [H] | 378.2 |
| 4-pyridyl | NCC(Cc1ccncc1)[N+](=O)[O-] | N[CH]C(Cc1ccncc1)[N+](=O)[O-] + [H] | 378.7 |
| methylthio | CSCC(CN)[N+](=O)[O-] | CSCC([CH]N)[N+](=O)[O-] + [H] | 380.1 |

Proton affinity:

| substituent | molecule | product | proton affinity (kJ/mol) |
| --- | --- | --- | --- |
| methylthio | CSC(=O)C(=O)SC | CSC(=O)C(=[OH+])SC | 806.5 |
| dihydroxyboryl | CSC(=O)C(=O)B(O)O | CSC(=[OH+])C(=O)B(O)O | 813.5 |
| 4-cyanophenyl | CSC(=O)C(=O)c1ccc(C#N)cc1 | CSC(=[OH+])C(=O)c1ccc(C#N)cc1 | 814.8 |
| H | CSC(=O)C=O | CSC(=[OH+])C=O | 815.7 |
| carboxy | CSC(=O)C(=O)C(=O)O | CSC(=[OH+])C(=O)C(=O)O | 825.2 |
| ethyl | CCC(=O)C(=O)SC | CCC(=O)C(=[OH+])SC | 830.4 |
| phenoxy | CSC(=O)C(=O)Oc1ccccc1 | CSC(=[OH+])C(=O)Oc1ccccc1 | 837.8 |
| propynyl | CC#CC(=O)C(=O)SC | CC#CC(=O)C(=[OH+])SC | 842.8 |